**Reaction enthalpies from bond strengths (calculated, isolated molecules, 298.15 K, bond dissociation enthalpies in kJ/mol, ±2 kJ/mol)**

COC(=O)CC(=O)CCO + Cl → COC(=O)CC(=O)Cl + CCO; broken C-C in COC(=O)CC(=O)CCO 365.2, Cl-H in Cl 431.1; formed C-Cl in COC(=O)CC(=O)Cl 349.1, C-H in CCO 426.3; ΔH 796.3 - 775.4 = 20.9 kJ/mol